# Enthalpies of homolysis, calculated (isolated molecules, 298.15 K, machine-learned potential, ±2 kJ/mol)

## COC(=O)CC=CS

| bond | radicals formed | enthalpy of homolysis (kJ/mol) |
| --- | --- | --- |
| C-C | CO[C]=O + [CH2]C=CS | 320 |
| C-H | COC(=O)[CH]C=CS + [H] | 331 |
| S-H | COC(=O)CC=C[S] + [H] | 335 |
| C-S | [CH]=CCC(=O)OC + [SH] | 366 |
| C-O | [CH3] + [O]C(=O)CC=CS | 370 |
| C-C | [CH2]C(=O)OC + [CH]=CS | 408 |
| C-H | [CH2]OC(=O)CC=CS + [H] | 417 |
| C-O | C[O] + O=[C]CC=CS | 421 |
| C-H | COC(=O)CC=[C]S + [H] | 442 |
| C-H | COC(=O)C[C]=CS + [H] | 456 |

## COC(=O)CC=CSC

| bond | radicals formed | enthalpy of homolysis (kJ/mol) |
| --- | --- | --- |
| C-S | COC(=O)CC=C[S] + [CH3] | 280 |
| C-C | CO[C]=O + [CH2]C=CSC | 318 |
| C-H | COC(=O)[CH]C=CSC + [H] | 327 |
| C-S | [CH]=CCC(=O)OC + C[S] | 360 |
| C-O | [CH3] + CSC=CCC([O])=O | 368 |
| C-H | [CH2]SC=CCC(=O)OC + [H] | 394 |
| C-C | [CH2]C(=O)OC + [CH]=CSC | 409 |
| C-H | [CH2]OC(=O)CC=CSC + [H] | 416 |
| C-O | C[O] + CSC=CC[C]=O | 420 |
| C-H | COC(=O)CC=[C]SC + [H] | 435 |
| C-H | COC(=O)C[C]=CSC + [H] | 461 |

## COC(=O)CC=C[N+](=O)[O-]

| bond | radicals formed | enthalpy of homolysis (kJ/mol) |
| --- | --- | --- |
| C-N | [CH]=CCC(=O)OC + O=[N+][O-] | 298 |
| C-C | CO[C]=O + [CH2]C=C[N+](=O)[O-] | 320 |
| C-H | COC(=O)[CH]C=C[N+](=O)[O-] + [H] | 344 |
| C-O | [CH3] + [O]C(=O)CC=C[N+](=O)[O-] | 375 |
| C-C | [CH2]C(=O)OC + [CH]=C[N+](=O)[O-] | 416 |
| C-H | [CH2]OC(=O)CC=C[N+](=O)[O-] + [H] | 418 |
| C-O | C[O] + O=[C]CC=C[N+](=O)[O-] | 423 |
| C-H | COC(=O)C[C]=C[N+](=O)[O-] + [H] | 462 |
| C-H | COC(=O)CC=[C][N+](=O)[O-] + [H] | 488 |

## COC(=O)CC=Cc1ccc(Cl)cc1

| bond | radicals formed | enthalpy of homolysis (kJ/mol) |
| --- | --- | --- |
| C-C | CO[C]=O + [CH2]C=Cc1ccc(Cl)cc1 | 310 |
| C-H | COC(=O)[CH]C=Cc1ccc(Cl)cc1 + [H] | 322 |
| C-O | [CH3] + [O]C(=O)CC=Cc1ccc(Cl)cc1 | 368 |
| C-C | [CH2]C(=O)OC + [CH]=Cc1ccc(Cl)cc1 | 406 |
| C-Cl | COC(=O)CC=Cc1cc[c]cc1 + [Cl] | 407 |
| C-H | [CH2]OC(=O)CC=Cc1ccc(Cl)cc1 + [H] | 417 |
| C-O | C[O] + O=[C]CC=Cc1ccc(Cl)cc1 | 419 |
| C-H | COC(=O)CC=[C]c1ccc(Cl)cc1 + [H] | 436 |
| C-H | COC(=O)C[C]=Cc1ccc(Cl)cc1 + [H] | 462 |
| C-H | COC(=O)CC=Cc1[c]cc(Cl)cc1 + [H] | 471 |
| C-H | COC(=O)CC=Cc1c[c]c(Cl)cc1 + [H] | 478 |
| C-C | [CH]=CCC(=O)OC + Clc1cc[c]cc1 | 492 |